Deprotonation enthalpies (computed, isolated molecules, 298.15 K, ±0.5 kcal/mol)

**O=C(O)C1=CC(CO)C1**

ion formed: atom; deprotonation enthalpy (kcal/mol)
O=C([O-])C1=CC(CO)C1: O; 339.0
O=C(O)C1=CC(C[O-])C1: O; 367.6

**CSc1ccnc(S)c1**

CSc1ccnc([S-])c1: S; 337.7

**CNC(=O)C(N)C#N**

C[N-]C(=O)C(N)C#N: N; 345.1
CNC(=O)[C-](N)C#N: C; 345.1
CNC(=O)C([NH-])C#N: N; 362.8

**COC(=O)NCS**

COC(=O)NC[S-]: S; 344.6
COC(=O)[N-]CS: N; 352.6